# Geometry and vibrations, computed (isolated molecules, Å, at the energy minimum)

## CC(=O)O[C@@H]1C[C@@H](F)CO1, C6H9FO3

Frequencies (harmonic, cm-1): 33, 54, 68, 92, 179, 203, 282, 392, 404, 451, 528, 608, 662, 766, 789, 837, 869, 926, 944, 983, 996, 1019, 1040, 1072, 1091, 1121, 1158, 1227, 1264, 1269, 1291, 1327, 1359, 1383, 1395, 1410, 1420, 1475, 1480, 1488, 1504, 1818, 3038, 3067, 3097, 3112, 3142, 3151, 3154, 3165, 3182
Zero-point energy: 95.5 kcal/mol
Entropy at 298.15 K (vibrations below 60 cm^-1 counted as 60): 415.5 J/(mol K)
Rotational constants (GHz): 3.672, 0.692, 0.679

19
CC(=O)O[C@@H]1C[C@@H](F)CO1 C6H9FO3
C -1.577 -1.328 0.501
O 0.057 1.148 1.023
C 1.665 1.603 -0.597
O -2.480 -0.709 0.990
H -2.284 -3.258 1.020
C 0.399 1.119 -1.298
F 1.715 2.992 -0.634
H -1.538 1.046 -0.198
H -1.358 -3.193 -0.502
O -0.541 -0.754 -0.164
H 2.587 1.241 -1.045
C 1.469 1.141 0.830
H -0.511 -3.088 1.034
H 0.593 0.289 -1.971
H 1.867 0.131 0.958
H 1.916 1.814 1.554
C -1.430 -2.819 0.517
C -0.518 0.683 -0.156
H -0.031 1.941 -1.863

## CC(=O)O[C@@H]1C[C@H](F)CO1, C6H9FO3

Frequencies (harmonic, cm-1): 55, 61, 66, 93, 134, 214, 334, 392, 405, 434, 492, 609, 638, 734, 810, 849, 872, 946, 960, 989, 998, 1014, 1039, 1074, 1085, 1129, 1177, 1204, 1264, 1287, 1296, 1333, 1354, 1378, 1393, 1417, 1421, 1473, 1481, 1487, 1514, 1791, 3066, 3072, 3084, 3112, 3132, 3142, 3147, 3162, 3183
Zero-point energy: 95.5 kcal/mol
Entropy at 298.15 K (vibrations below 60 cm^-1 counted as 60): 416.5 J/(mol K)
Rotational constants (GHz): 2.325, 0.934, 0.861

19
CC(=O)O[C@@H]1C[C@H](F)CO1 C6H9FO3
O -0.454 -1.440 2.033
H 0.389 1.320 3.208
H 0.670 -0.593 -2.963
H -1.934 -0.555 0.284
C -0.395 1.077 -2.016
H 0.982 -0.256 3.795
O -0.221 0.448 0.842
C -1.050 -0.136 -0.184
F 1.733 0.156 -1.451
H 1.818 0.604 2.478
C -0.006 -0.326 1.920
C 0.488 -0.168 -1.979
O -1.423 0.887 -1.037
H -0.884 1.220 -2.976
H -0.945 -1.726 -1.598
H 0.422 -1.739 -0.470
C -0.250 -1.103 -1.038
C 0.852 0.377 2.925
H 0.206 1.953 -1.773

## COCc1cccc(P(C)(C)=O)c1, C10H15O2P

Frequencies (harmonic, cm-1): 19, 38, 74, 105, 113, 159, 181, 205, 222, 232, 246, 249, 275, 347, 353, 390, 427, 440, 457, 525, 628, 681, 712, 729, 744, 804, 852, 871, 879, 916, 928, 947, 955, 961, 1011, 1014, 1026, 1111, 1132, 1149, 1185, 1186, 1220, 1237, 1257, 1292, 1324, 1325, 1335, 1344, 1394, 1453, 1453, 1460, 1464, 1475, 1479, 1498, 1501, 1511, 1518, 1628, 1646, 2998, 3003, 3044, 3045, 3062, 3089, 3136, 3140, 3144, 3145, 3146, 3166, 3171, 3192, 3205
Zero-point energy: 145.8 kcal/mol
Entropy at 298.15 K (vibrations below 60 cm^-1 counted as 60): 498.5 J/(mol K)
Rotational constants (GHz): 1.129, 0.435, 0.364

28
COCc1cccc(P(C)(C)=O)c1 C10H15O2P
C -1.544 -2.599 -1.401
C 2.105 0.945 -1.500
C 2.368 0.856 -0.136
H -2.843 0.973 -1.208
H 0.698 0.479 -3.072
H -2.720 -0.230 0.095
H -0.717 -3.119 -1.879
H 0.025 2.089 1.954
O -1.561 -0.656 -3.357
C 1.753 0.109 2.200
H -2.482 -3.034 -1.744
H 2.810 1.438 -2.154
H -0.563 1.906 3.621
C -2.837 -0.091 -0.979
H 1.122 2.385 3.320
H 2.592 0.763 2.465
C 0.929 0.416 -2.017
C 0.291 1.769 2.964
O 0.630 0.399 3.004
H -0.406 -0.776 0.876
C 1.469 0.229 0.722
C 0.294 -0.302 0.198
C 0.017 -0.209 -1.166
H -3.782 -0.527 -1.301
H 2.034 -0.915 2.446
H -1.465 -2.710 -0.321
H 3.279 1.282 0.266
P -1.497 -0.868 -1.897

## CN[C@@]1(C(F)F)C[C@@](OC)(OC(=O)c2ncsn2)[C@@H](Cl)N1/C=N\O, C11H14ClF2N5O4S

Frequencies (harmonic, cm-1): 15, 29, 38, 48, 53, 69, 77, 87, 101, 107, 116, 129, 143, 157, 179, 185, 207, 227, 246, 261, 272, 289, 301, 322, 349, 366, 376, 382, 416, 447, 462, 487, 514, 517, 565, 586, 612, 627, 652, 664, 707, 734, 761, 804, 818, 833, 856, 860, 870, 875, 880, 909, 923, 929, 960, 978, 1023, 1058, 1088, 1093, 1116, 1135, 1154, 1166, 1173, 1182, 1187, 1193, 1209, 1221, 1266, 1275, 1285, 1310, 1321, 1347, 1363, 1365, 1381, 1395, 1405, 1413, 1427, 1470, 1477, 1490, 1492, 1505, 1514, 1516, 1520, 1533, 1722, 1823, 2998, 3032, 3098, 3106, 3109, 3118, 3152, 3160, 3164, 3235, 3237, 3258, 3509, 3852
Zero-point energy: 173.0 kcal/mol
Entropy at 298.15 K (vibrations below 60 cm^-1 counted as 60): 688.4 J/(mol K)
Rotational constants (GHz): 0.376, 0.124, 0.111

38
CN[C@@]1(C(F)F)C[C@@](OC)(OC(=O)c2ncsn2)[C@@H](Cl)N1/C=N\O C11H14ClF2N5O4S
H 0.419 1.787 -6.997
N 1.142 -0.369 1.432
C 2.167 -0.449 2.363
F -0.282 -1.471 3.755
H -0.654 -2.104 1.905
H 4.628 -1.377 0.959
C -0.105 -0.301 -0.501
N 3.387 -0.800 2.218
H -2.297 -1.992 -0.172
Cl 1.903 1.569 -0.278
N 0.677 0.910 -5.100
H -1.979 -0.003 0.579
H 0.406 1.850 2.376
F -2.164 -1.087 2.720
H -1.965 -1.525 -1.857
C -0.950 0.341 0.586
H -0.944 1.418 0.431
H -2.111 1.826 2.619
O 1.378 -0.553 -2.781
N -0.097 1.105 2.843
H -1.505 -3.137 -1.270
C -0.102 0.870 -3.981
N -1.278 1.461 -3.978
H -1.771 0.905 4.091
C -0.203 0.016 1.896
C 0.034 1.592 -6.009
H 2.047 -0.780 -0.417
C -1.595 -2.090 -1.002
H 1.881 -0.186 3.369
S -1.485 2.140 -5.454
O -0.285 -1.673 -0.632
H -1.139 2.536 3.917
C 0.402 0.137 -2.777
C -0.821 -1.236 2.540
C 1.321 -0.134 0.044
C -1.354 1.615 3.383
O -0.397 0.375 -1.716
O 3.690 -1.185 0.897

## CN[C@@]1(C(F)F)C[C@@](OC)(OC(=O)c2ncsn2)[C@H](Cl)N1/C=N/O, C11H14ClF2N5O4S

Frequencies (harmonic, cm-1): 19, 34, 36, 48, 63, 77, 87, 92, 101, 111, 126, 140, 156, 164, 176, 181, 190, 228, 243, 257, 274, 292, 305, 317, 326, 332, 351, 357, 369, 411, 432, 461, 488, 512, 513, 564, 591, 621, 650, 666, 703, 754, 760, 798, 814, 824, 835, 860, 864, 882, 889, 912, 960, 964, 976, 990, 1011, 1052, 1079, 1098, 1118, 1145, 1159, 1163, 1182, 1186, 1190, 1204, 1217, 1256, 1265, 1273, 1278, 1289, 1333, 1347, 1362, 1373, 1385, 1398, 1414, 1423, 1469, 1472, 1476, 1486, 1486, 1504, 1508, 1515, 1518, 1546, 1703, 1820, 2993, 3033, 3085, 3102, 3104, 3104, 3147, 3152, 3167, 3187, 3194, 3235, 3512, 3855
Zero-point energy: 172.6 kcal/mol
Entropy at 298.15 K (vibrations below 60 cm^-1 counted as 60): 688.4 J/(mol K)
Rotational constants (GHz): 0.266, 0.154, 0.145

38
CN[C@@]1(C(F)F)C[C@@](OC)(OC(=O)c2ncsn2)[C@H](Cl)N1/C=N/O C11H14ClF2N5O4S
H -4.164 -1.589 1.337
H 1.036 1.161 3.138
O -2.160 -1.461 1.247
C -3.427 -0.853 1.035
C 1.035 1.813 2.264
H -0.488 -2.047 -5.916
H 0.475 1.190 -0.960
N 1.132 -0.265 0.978
H -3.573 -0.602 -0.016
F 2.290 2.274 2.065
S -0.013 0.060 -4.709
N -0.253 -0.036 -3.089
C -0.466 -1.568 -4.950
C -0.884 -1.696 -1.407
C -1.095 -0.731 0.811
O -1.078 -0.608 -0.639
C -0.645 -1.266 -2.823
C 0.515 1.059 1.033
Cl 0.164 -1.723 3.037
F 0.248 2.891 2.535
O -0.870 -2.835 -1.047
H 0.534 -2.246 0.777
N 0.841 1.745 -0.195
C 0.247 -1.323 1.263
C -0.978 0.717 1.272
H 4.638 -2.470 0.766
H -3.540 0.043 1.646
C 2.483 -0.454 0.783
O 4.360 -1.569 0.589
H -1.236 0.763 2.329
C 0.387 3.125 -0.323
H -0.670 3.273 -0.074
N -0.780 -2.169 -3.834
H -1.624 1.389 0.713
H 3.053 0.423 0.503
H 0.980 3.779 0.311
H 0.539 3.426 -1.357
N 2.985 -1.620 0.908